**Conformers of CC(C)[C@H]1C[C@@H](OC(F)(F)F)CS1 (computed, gas phase, atoms numbered as in the SMILES, hydrogens last, machine-learned potential, ±0.4 kJ/mol)**

conformer	shape	relative energy (kJ/mol)
1	C1-C2-C4-C5 -179°; C5-C6-O7-C8 -149°; C6-O7-C8-F9 -176°	0.0
2	C1-C2-C4-C5 58°; C5-C6-O7-C8 -101°; C6-O7-C8-F9 -64°	0.5
3	C1-C2-C4-C5 -58°; C5-C6-O7-C8 -98°; C6-O7-C8-F9 -63°	4.1
4	C1-C2-C4-C5 55°; C5-C6-O7-C8 -99°; C6-O7-C8-F9 57°	5.0
5	C1-C2-C4-C5 -55°; C5-C6-O7-C8 -97°; C6-O7-C8-F9 177°	5.0